Calculated tautomeric equilibria (isolated molecules, 298.15 K, ±0.016 eV):

| tautomer A | tautomer B | ΔH (A to B) (eV) | ΔG (A to B) (eV) |
| --- | --- | --- | --- |
| NCn1ncc(=O)[nH]1 | NCn1ncc(O)n1 | -0.459 | -0.486 |
| N=C1CC=NN1CN | NCn1nccc1N | -0.546 | -0.530 |
| N=c1cc[nH]n1CN | NCn1nccc1N | -0.823 | -0.835 |